A distorted molecule: calculated positions (bohr), relaxed positions (bohr), forces (hartree/bohr, ±0.00018) and work on the way back, half of force times distance (hartree); atoms in the order of the SMILES, hydrogens last

CN(C)COCOC[S@@](C)=O

atom x y z x0 y0 z0 Fx Fy Fz work
C1 -4.606 -3.979 3.287 -4.753 -3.902 3.039 -0.1457 0.0061 -0.1276 0.0268
N2 -4.735 -2.054 1.173 -4.834 -1.933 1.124 -0.0188 0.0322 0.0192 0.0024
C3 -4.621 -3.056 -1.450 -4.918 -2.988 -1.410 -0.3089 0.1449 0.1075 0.0529
C4 -2.895 0.044 1.583 -2.913 -0.096 1.428 -0.0380 -0.1831 -0.1175 0.0223
O5 -0.704 -1.174 1.263 -0.439 -1.203 1.179 0.1031 -0.0192 0.0099 0.0135
C6 1.363 0.397 1.797 1.500 0.474 1.719 -0.0184 0.0364 0.0124 -0.0003
O7 1.564 2.403 -0.069 1.728 2.391 -0.159 0.0023 -0.0145 -0.0240 0.0014
C8 2.575 1.379 -2.688 2.663 1.485 -2.455 0.0627 0.1295 0.1207 0.0237
S9 6.255 1.420 -2.360 6.105 1.624 -2.649 -0.1521 0.1578 -0.3168 0.0733
C10 6.306 4.949 -2.193 6.358 4.943 -2.015 -0.0695 -0.0668 0.0828 0.0058
O11 7.392 0.324 -0.480 7.106 0.306 -0.383 0.1191 -0.1245 0.2608 -0.0033
H12 -6.725 -5.090 2.829 -6.451 -5.056 2.887 0.0694 0.0209 0.0259 0.0106
H13 -3.080 -4.859 2.794 -3.099 -5.128 2.853 0.0852 -0.0788 -0.0122 0.0094
H14 -4.487 -3.192 4.958 -4.723 -3.038 4.907 -0.0017 0.0421 0.0843 0.0013
H15 -6.502 -4.578 -1.717 -6.611 -4.143 -1.603 0.0439 0.0440 0.0108 0.0078
H16 -5.151 -1.496 -2.594 -5.019 -1.460 -2.785 0.0103 0.0077 -0.0196 0.0027
H17 -3.437 -4.091 -1.778 -3.268 -4.162 -1.842 0.2539 -0.1896 -0.0739 0.0306
H18 -3.066 1.148 0.160 -3.135 1.374 0.001 -0.0225 0.0896 -0.0891 0.0180
H19 -3.109 0.742 3.137 -3.049 0.746 3.312 -0.0245 0.0826 0.1829 0.0154
H20 3.143 -0.563 1.648 3.239 -0.608 1.838 0.0019 -0.0168 0.0122 0.0016
H21 0.939 1.328 3.864 1.140 1.516 3.463 0.0195 -0.0150 -0.0527 0.0111
H22 2.093 -0.329 -2.721 2.152 -0.487 -2.772 -0.0453 -0.1428 -0.0146 0.0103
H23 1.900 2.647 -4.044 1.937 2.647 -3.994 -0.0031 0.0155 -0.0222 -0.0006
H24 8.046 5.383 -1.967 8.363 5.352 -1.857 0.1310 0.0223 -0.0012 0.0204
H25 5.535 6.190 -3.415 5.538 6.000 -3.581 -0.0370 0.0243 -0.0504 0.0018
H26 5.748 5.455 -0.240 5.386 5.348 -0.252 -0.0168 -0.0046 -0.0078 0.0033

Sum of the work: 0.3621 hartree. Energy above the relaxed shape: 0.3374 hartree